Reaction enthalpies from bond strengths, computed (gas phase, 298.15 K, bond dissociation enthalpies in kJ/mol, ±2 kJ/mol):

CC(CN)C(=O)O + C (methane) -> CC (ethane) + NCCC(=O)O; broken C-C in CC(CN)C(=O)O 354.5, C-H in C (methane) 438.0; formed C-C in CC (ethane) 376.5, C-H in NCCC(=O)O 399.5; ΔH 792.5 - 776.0 = 16.5 kJ/mol

CC(S)C(=O)O + O (water) -> O=C(O)O + CCS; broken C-C in CC(S)C(=O)O 355.0, O-H in O (water) 496.4; formed C-O in O=C(O)O 465.2, C-H in CCS 392.1; ΔH 851.4 - 857.3 = -5.9 kJ/mol

CCCC(C)C(=O)O + BrBr (bromine) -> CC(Br)C(=O)O + CCCBr; broken C-C in CCCC(C)C(=O)O 342.4, Br-Br in BrBr (bromine) 192.5; formed C-Br in CC(Br)C(=O)O 253.9, C-Br in CCCBr 298.8; ΔH 534.9 - 552.7 = -17.8 kJ/mol

CCCC(O)C(=O)O + Cl (hydrogen chloride) -> O=C(O)C(O)CCCl + C (methane); broken C-C in CCCC(O)C(=O)O 374.3, Cl-H in Cl (hydrogen chloride) 431.1; formed C-Cl in O=C(O)C(O)CCCl 355.3, C-H in C (methane) 438.0; ΔH 805.4 - 793.3 = 12.1 kJ/mol

CN(C)CC(F)C(=O)O + Cl (hydrogen chloride) -> O=C(O)C(F)CCl + CNC (dimethylamine); broken C-N in CN(C)CC(F)C(=O)O 339.8, Cl-H in Cl (hydrogen chloride) 431.1; formed C-Cl in O=C(O)C(F)CCl 348.6, N-H in CNC (dimethylamine) 392.6; ΔH 770.9 - 741.2 = 29.7 kJ/mol

CN(C)CCC(=O)O + O (water) -> CN(C)CO + CC(=O)O (acetic acid); broken C-C in CN(C)CCC(=O)O 331.9, O-H in O (water) 496.4; formed C-O in CN(C)CO 377.3, C-H in CC(=O)O (acetic acid) 412.6; ΔH 828.3 - 789.9 = 38.4 kJ/mol

COC(CC=O)C(=O)O + OO (hydrogen peroxide) -> COC(O)CC=O + O=C(O)O; broken C-C in COC(CC=O)C(=O)O 360.9, O-O in OO (hydrogen peroxide) 209.5; formed C-O in COC(O)CC=O 416.6, C-O in O=C(O)O 465.2; ΔH 570.4 - 881.8 = -311.4 kJ/mol